One bond to hydrogen stretched or pressed, calculated positions (Å) and forces (kcal/mol/Å, ±0.2). Atoms in the order of the SMILES, hydrogens last

| molecule | bond | relaxed length (Å) | length (Å) | force on H, away from its neighbour (kcal/mol/Å) | energy above the relaxed shape (kcal/mol) |
| --- | --- | --- | --- | --- | --- |
| C=C(/C=C\CCO)COC | C6–H17 | 1.096 | 1.315 | -83.8 | 11.4 |
| C=C(CCO)CO/C=C/C#N | C1–H12 | 1.081 | 0.995 | 89.8 | 3.6 |

## C=C(/C=C\CCO)COC

24
positions, forces
C 1.141 -2.159 0.358 -0.3 0.2 0.3
C 0.647 -1.022 0.852 0.7 0.4 -0.4
C 1.364 0.267 0.820 -0.3 -0.4 -0.5
C 1.752 0.928 -0.277 0.5 -0.6 1.2
C 1.508 0.542 -1.703 0.5 6.5 1.5
C 0.371 1.370 -2.300 4.1 65.2 16.7
O -0.900 0.966 -1.839 8.4 4.7 -2.8
C -0.699 -0.977 1.509 -0.1 -0.5 0.5
O -1.478 0.008 0.858 -0.1 0.4 -0.3
C -2.758 0.138 1.436 -0.2 -0.8 0.6
H 2.132 -2.197 -0.072 -0.1 -0.1 -0.1
H 0.567 -3.075 0.388 0.1 -0.1 0.0
H 1.516 0.745 1.783 -0.1 0.0 0.0
H 2.224 1.894 -0.130 -0.1 0.0 -0.6
H 1.253 -0.512 -1.796 -1.1 -0.3 -0.4
H 2.414 0.723 -2.286 -0.7 0.2 0.0
H 0.580 2.645 -2.053 -11.8 -81.3 -16.7
H 0.352 1.241 -3.381 0.0 5.5 1.4
H -0.880 0.820 -0.884 0.2 0.0 0.5
H -0.595 -0.712 2.571 0.0 0.1 -0.2
H -1.189 -1.954 1.448 0.0 0.0 0.0
H -3.292 0.896 0.872 -0.1 0.3 -0.3
H -2.684 0.446 2.483 0.0 -0.1 -0.3
H -3.309 -0.806 1.383 0.2 0.4 0.0

## C=C(CCO)CO/C=C/C#N

22
positions, forces
C -1.939 1.421 1.181 34.2 -79.6 7.2
C -0.711 1.163 0.729 0.0 -2.5 0.5
C 0.158 2.214 0.097 0.0 0.5 -0.2
C 0.654 1.853 -1.301 0.2 0.8 0.0
O -0.401 1.584 -2.200 0.0 -0.2 0.0
C -0.162 -0.226 0.846 0.6 0.4 0.3
O -0.260 -0.851 -0.446 0.0 -0.4 -0.4
C 0.233 -2.091 -0.553 -0.4 0.9 -0.7
C 0.802 -2.819 0.421 0.6 -1.1 -0.1
C 1.276 -4.130 0.124 -0.3 0.7 0.3
N 1.667 -5.197 -0.101 0.1 -0.2 0.0
H -2.335 2.330 1.102 -35.8 82.1 -7.0
H -2.540 0.652 1.648 1.2 -0.6 -0.5
H 1.035 2.385 0.730 -0.2 0.0 0.0
H -0.400 3.149 0.046 0.1 -0.1 0.0
H 1.198 2.702 -1.713 0.0 -0.3 0.1
H 1.348 1.009 -1.253 -0.1 -0.2 0.1
H -0.790 0.747 -1.934 -0.2 0.0 -0.1
H -0.735 -0.815 1.563 -0.1 -0.1 0.2
H 0.890 -0.217 1.146 0.1 0.0 -0.2
H 0.124 -2.477 -1.557 0.1 -0.1 0.2
H 0.924 -2.465 1.431 0.0 0.0 0.2